**Proton affinities (computed, isolated molecules, 298.15 K, machine-learned potential, ±1.8 kJ/mol)**

C=COCN

ion formed: atom, proton affinity (kJ/mol)
C=COC[NH3+]: N, 874

C=COCN(C)C

C=COC[NH+](C)C: N, 933